**Enthalpies of homolysis, calculated (gas phase, 298.15 K, some bonds left out, ±0.5 kcal/mol)**

**C=CC1CCCCS1**

bond	radicals formed	enthalpy of homolysis (kcal/mol)
C-H	C=C[C]1CCCCS1 + [H] (hydrogen atom)	80.9
C-H	C=CC1CCC[CH]S1 + [H] (hydrogen atom)	93.1
C-C	[CH]=C (vinyl radical) + [CH]1CCCCS1	93.8
C-H	C=CC1[CH]CCCS1 + [H] (hydrogen atom)	98.3
C-H	C=CC1CC[CH]CS1 + [H] (hydrogen atom)	98.3
C-H	C=CC1C[CH]CCS1 + [H] (hydrogen atom)	99.0
C-H	C=[C]C1CCCCS1 + [H] (hydrogen atom)	109.0
C-H	[CH]=CC1CCCCS1 + [H] (hydrogen atom)	111.3

**C=CC1CCCNC1**

bond	radicals formed	enthalpy of homolysis (kcal/mol)
C-H	C=C[C]1CCCNC1 + [H] (hydrogen atom)	84.7
C-H	C=CC1[CH]NCCC1 + [H] (hydrogen atom)	91.9
C-H	C=CC1CC[CH]NC1 + [H] (hydrogen atom)	92.0
N-H	C=CC1CCC[N]C1 + [H] (hydrogen atom)	95.1
C-H	C=CC1[CH]CCNC1 + [H] (hydrogen atom)	99.5
C-H	C=CC1C[CH]CNC1 + [H] (hydrogen atom)	100.0
C-C	[CH]=C (vinyl radical) + [CH]1CCCNC1	101.0
C-H	C=[C]C1CCCNC1 + [H] (hydrogen atom)	107.7
C-H	[CH]=CC1CCCNC1 + [H] (hydrogen atom)	111.4

**C=CC1CCNC(O)S1**

bond	radicals formed	enthalpy of homolysis (kcal/mol)
C-H	C=C[C]1CCNC(O)S1 + [H] (hydrogen atom)	81.3
C-O	C=CC1CCN[CH]S1 + [OH] (hydroxyl radical)	89.0
C-H	C=CC1CCN[C](O)S1 + [H] (hydrogen atom)	91.0
C-H	C=CC1C[CH]NC(O)S1 + [H] (hydrogen atom)	93.3
N-H	C=CC1CC[N]C(O)S1 + [H] (hydrogen atom)	93.8
C-H	C=CC1[CH]CNC(O)S1 + [H] (hydrogen atom)	99.2
C-H	C=[C]C1CCNC(O)S1 + [H] (hydrogen atom)	109.3
C-H	[CH]=CC1CCNC(O)S1 + [H] (hydrogen atom)	111.5

**C=CC1CCOC1NO**

bond	radicals formed	enthalpy of homolysis (kcal/mol)
N-O	C=CC1CCOC1[NH] + [OH] (hydroxyl radical)	64.1
C-N	C=CC1[CH]OCC1 + [NH]O	70.1
O-H	C=CC1CCOC1N[O] + [H] (hydrogen atom)	76.3
C-H	C=C[C]1CCOC1NO + [H] (hydrogen atom)	82.8
N-H	C=CC1CCOC1[N]O + [H] (hydrogen atom)	83.6
C-H	C=CC1CCO[C]1NO + [H] (hydrogen atom)	92.2
C-H	C=CC1C[CH]OC1NO + [H] (hydrogen atom)	94.8
C-H	C=CC1[CH]COC1NO + [H] (hydrogen atom)	99.0
C-C	[CH]=C (vinyl radical) + ONC1[CH]CCO1	99.1
C-H	C=[C]C1CCOC1NO + [H] (hydrogen atom)	108.4
C-H	[CH]=CC1CCOC1NO + [H] (hydrogen atom)	111.8